Reaction thermochemistry, calculated (gas phase, 298.15 K, machine-learned potential, ±0.03 eV)

reaction	heat of reaction (eV)
CC(=O)OOC(=O)CN + methane, C -> ethane, CC + NCC(=O)OOC=O	0.476
CC(=O)OOC(=O)CN + hydrogen, [H][H] -> acetic acid, CC(=O)O + glycine, NCC(=O)O	-3.470
CC(=O)OOC(=O)CN + chlorine, ClCl -> NCC(=O)OOC(=O)CCl + hydrogen chloride, Cl	-0.929
CC(=O)OOC(=O)CN + chlorine, ClCl -> CC(=O)OOC(=O)C(N)Cl + hydrogen chloride, Cl	-1.273
O=C(CS)NCF + water, O -> NCF + O=C(O)CS	0.137
O=C(CS)NCF + chlorine, ClCl -> O=C(CS)NC(F)Cl + hydrogen chloride, Cl	-1.262
O=C(CS)NCF + methane, C -> CC(=O)NCF + methanethiol, CS	0.130
O=C(CS)NCF + methane, C -> CCS + O=CNCF	0.379
O=C(CS)NCF + chlorine, ClCl -> O=C(NCF)C(S)Cl + hydrogen chloride, Cl	-1.062
CCC1CCCC(N)O1 + chlorine, ClCl -> CCC1OC(N)CCC1Cl + hydrogen chloride, Cl	-1.355
CCC1CCCC(N)O1 + methane, C -> ethane, CC + CC1CCCC(N)O1	0.117
CCC1CCCC(N)O1 + chlorine, ClCl -> NC1CCCC(CCCl)O1 + hydrogen chloride, Cl	-1.250